Isomers (computed, isolated molecules, 298.15 K)

C15H15FO (±0.012 eV)

| isomer | enthalpy above the lowest of these (eV) |
| --- | --- |
| Fc1ccc([C@H]2CC[C@@H](c3ccco3)C2)cc1 | 0.000 |
| Fc1ccc([C@H]2CC[C@H](c3ccco3)C2)cc1 | 0.005 |

C9H10ClN7O4 (±0.013 eV)

| isomer | enthalpy above the lowest of these (eV) |
| --- | --- |
| O=C(Nc1conn1)[C@H]1CC[C@](Cl)(NCc2nnno2)O1 | 0.000 |
| O=C(Nc1conn1)[C@H]1CC[C@@](Cl)(NCc2nnno2)O1 | 0.028 |

C13H12F2O (±0.03 eV)

| isomer | enthalpy above the lowest of these (eV) |
| --- | --- |
| FC(F)[C@@H]1C=C[C@H](Oc2ccccc2)C=C1 | 0.000 |
| FC(F)/C=C/C=C/C=C\Oc1ccccc1 | 0.514 |

C8H15NO (±0.009 eV)

| isomer | enthalpy above the lowest of these (eV) |
| --- | --- |
| C=CCOC/C=C/N(C)C | 0.000 |
| C=CCOC/C=C\N(C)C | 0.207 |